Bond lengths and angles of O=C(c1onc2c1CCC2)N(CCCO)[C@@H]1CC[C@@H](CO)CC1 (computed, gas phase, atoms numbered as in the SMILES, hydrogens last)

| bond | length (Å) |
| --- | --- |
| O1=C2 | 1.226 |
| C2-C3 | 1.488 |
| C3:O4 | 1.362 |
| O4:N5 | 1.407 |
| N5:C6 | 1.303 |
| C6:C7 | 1.413 |
| C7-C8 | 1.492 |
| C8-C9 | 1.554 |
| C9-C10 | 1.551 |
| C2-N11 | 1.355 |
| N11-C12 | 1.465 |
| C12-C13 | 1.524 |
| C13-C14 | 1.510 |
| C14-O15 | 1.427 |
| N11-C16 | 1.469 |
| C16-C17 | 1.523 |
| C17-C18 | 1.526 |
| C18-C19 | 1.527 |
| C19-C20 | 1.522 |
| C20-O21 | 1.421 |
| C19-C22 | 1.526 |
| C22-C23 | 1.526 |
| C7:C3 | 1.353 |
| C23-C16 | 1.528 |
| C10-C6 | 1.496 |

| angle | value (degrees) |
| --- | --- |
| O1-C2-C3 | 117.2 |
| O1-C2-N11 | 123.3 |
| C3-C2-N11 | 119.5 |
| C2-C3-O4 | 120.9 |
| C2-C3-C7 | 129.7 |
| O4-C3-C7 | 109.1 |
| C3-O4-N5 | 109.4 |
| O4-N5-C6 | 104.1 |
| N5-C6-C7 | 113.6 |
| N5-C6-C10 | 134.9 |
| C7-C6-C10 | 111.5 |
| C6-C7-C8 | 111.0 |
| C6-C7-C3 | 103.8 |
| C8-C7-C3 | 145.1 |